# Enthalpies of homolysis, computed (gas phase, 298.15 K, ±0.5 kcal/mol)

## C=CCSC=Cc1ccc(C)cc1

bond: radicals formed, enthalpy of homolysis (kcal/mol)
- C-S: [CH2]C=C + Cc1ccc(C=C[S])cc1, 49.9
- C-H: C=C[CH]SC=Cc1ccc(C)cc1 + [H], 82.4
- C-S: C=CC[S] + [CH]=Cc1ccc(C)cc1, 87.3
- C-H: [CH2]c1ccc(C=CSCC=C)cc1 + [H], 87.6
- C-C: [CH]=C + [CH2]SC=Cc1ccc(C)cc1, 94.0
- C-H: C=CCSC=[C]c1ccc(C)cc1 + [H], 102.1
- C-H: C=CCS[C]=Cc1ccc(C)cc1 + [H], 103.1
- C-C: C=CCSC=Cc1cc[c]cc1 + [CH3], 103.5
- C-H: C=[C]CSC=Cc1ccc(C)cc1 + [H], 108.0
- C-H: C=CCSC=Cc1[c]cc(C)cc1 + [H], 110.4
- C-H: [CH]=CCSC=Cc1ccc(C)cc1 + [H], 111.5
- C-H: C=CCSC=Cc1c[c]c(C)cc1 + [H], 112.2
- C-C: [CH]=CSCC=C + Cc1cc[c]cc1, 117.3

## Cc1cccc(N(C)C)c1

- C-N: C[N]c1cccc(C)c1 + [CH3], 69.4
- C-H: [CH2]c1cccc(N(C)C)c1 + [H], 89.7
- C-H: [CH2]N(C)c1cccc(C)c1 + [H], 90.0
- C-N: Cc1c[c]ccc1 + C[N]C, 94.1
- C-C: [CH3] + CN(C)c1c[c]ccc1, 102.6
- C-H: Cc1[c]c(N(C)C)ccc1 + [H], 111.1
- C-H: Cc1cc[c]c(N(C)C)c1 + [H], 111.5
- C-H: Cc1c[c]cc(N(C)C)c1 + [H], 112.0
- C-H: Cc1[c]ccc(N(C)C)c1 + [H], 113.6